**Binding of pairs of molecules (calculated, isolated molecules, best geometry found, against the relaxed molecules far apart, ±0.1 kcal/mol)**

pair                                          binding energy (kcal/mol)  closest contact
Cc1cc[nH]n1 with N-methylacetamide, CNC(C)=O  11.0                       H···O 1.84 Å

24
Cc1cc[nH]n1 and CNC(C)=O, binding energy 11.0 kcal/mol
C -3.752 -0.889 -1.370
C -2.674 -1.143 -0.372
C -2.644 -2.094 0.669
C -1.426 -1.903 1.284
N -0.810 -0.905 0.624
N -1.552 -0.424 -0.391
H -3.471 -0.054 -2.007
H -3.920 -1.763 -1.999
H -4.694 -0.648 -0.879
H -3.400 -2.813 0.929
H -0.962 -2.391 2.122
H 0.104 -0.501 0.813
C 1.367 0.866 -1.459
N 2.360 1.460 -0.583
C 2.469 1.095 0.706
C 3.541 1.777 1.513
O 1.740 0.244 1.207
H 0.356 1.074 -1.117
H 1.500 1.270 -2.458
H 1.490 -0.215 -1.492
H 2.977 2.165 -0.937
H 4.253 1.026 1.847
H 3.082 2.217 2.395
H 4.068 2.548 0.956